**Vibrations of CC(=O)[C@@H]1[C@@H](C(=O)O)[C@H](N)[C@@H](/N=N/[C@@]2(C=O)CCNC2)O[C@H]1F, C13H19FN4O5 (computed, gas phase, harmonic)**

Frequencies (harmonic, cm-1): 13, 32, 36, 58, 70, 73, 81, 89, 112, 127, 134, 160, 163, 190, 199, 214, 257, 263, 285, 291, 327, 330, 343, 354, 385, 409, 414, 423, 428, 490, 525, 542, 557, 595, 625, 657, 668, 684, 693, 728, 747, 789, 816, 828, 874, 902, 909, 923, 948, 955, 968, 970, 971, 1014, 1029, 1063, 1073, 1079, 1103, 1107, 1117, 1134, 1143, 1150, 1152, 1158, 1171, 1182, 1213, 1230, 1232, 1252, 1268, 1270, 1288, 1309, 1320, 1323, 1337, 1350, 1364, 1370, 1379, 1388, 1401, 1406, 1412, 1415, 1425, 1475, 1479, 1486, 1490, 1490, 1496, 1514, 1592, 1655, 1773, 1779, 1819, 2952, 2978, 3013, 3025, 3047, 3054, 3065, 3066, 3078, 3090, 3123, 3125, 3131, 3140, 3169, 3336, 3491, 3520, 3582
Zero-point energy: 212.0 kcal/mol
Entropy at 298.15 K (vibrations below 60 cm^-1 counted as 60): 655.3 J/(mol K)
Rotational constants (GHz): 0.505, 0.133, 0.117